## Geometry (computed, isolated molecules, Å, at the energy minimum)

### Fc1ccc([C@@H]2N[C@@H]2C2CCC2)cc1, C12H14FN

28
Fc1ccc([C@@H]2N[C@@H]2C2CCC2)cc1 C12H14FN
C 1.30 1.06 -1.46
H -1.67 -0.29 -2.36
H 0.88 -2.17 2.69
C -0.11 -1.74 2.84
F 2.36 -1.12 -4.14
C -0.97 1.47 -0.47
C -0.82 -1.49 1.49
H -0.92 0.16 3.55
H 0.85 0.22 3.47
H -1.90 -1.45 1.61
C 2.13 0.40 -2.37
C -1.05 1.05 0.96
C 0.21 -0.75 -3.28
H 3.20 0.58 -2.39
C 1.57 -0.49 -3.26
C -0.60 -0.10 -2.36
H -0.93 3.09 0.79
H 1.71 1.76 -0.75
C -0.04 -0.21 3.02
H -0.19 -1.46 -3.99
H -0.64 -2.32 3.59
H -1.90 1.84 -0.89
H -2.02 1.15 1.43
C -0.22 -0.07 1.49
N -0.35 2.29 0.59
C -0.07 0.81 -1.45
H 0.76 -0.07 1.00
H -0.58 -2.14 0.65

Rotational constants (GHz): 1.216, 0.389, 0.347

### Fc1ccc([C@@H]2N[C@@H]2Cc2ccccc2)cc1, C15H14FN

31
Fc1ccc([C@@H]2N[C@@H]2Cc2ccccc2)cc1 C15H14FN
H 3.85 -0.89 0.54
H -2.92 -2.17 -0.58
C 2.93 -0.77 -0.02
F 1.26 2.31 3.31
C 0.38 0.30 2.45
H -2.87 -0.55 -2.21
C 2.49 0.50 -0.39
C -0.72 -0.31 -2.26
H -0.44 3.53 1.80
C -2.02 -0.59 -1.54
C -1.36 1.80 0.88
H 0.97 1.63 -1.38
C -1.38 0.41 0.80
H -0.52 -1.41 1.52
C -2.33 -0.25 -0.13
H 1.08 -0.25 3.06
H -3.37 0.00 0.05
H -2.04 2.38 0.27
C -0.47 2.45 1.73
N -2.06 -1.64 -0.52
C 0.39 1.69 2.49
C 1.32 0.64 -1.11
H -0.68 -0.96 -3.13
C -0.51 -0.33 1.60
H 2.53 -2.88 -0.12
C 2.19 -1.89 -0.39
H 0.43 -2.61 -1.39
C 0.56 -0.47 -1.48
H -0.77 0.72 -2.65
H 3.06 1.37 -0.10
C 1.01 -1.74 -1.12

Rotational constants (GHz): 0.658, 0.479, 0.344

### Fc1ccc([C@@H]2N[C@@H]2S)cc1, C8H8FNS

19
Fc1ccc([C@@H]2N[C@@H]2S)cc1 C8H8FNS
H -0.86 -3.05 1.27
C 0.30 1.96 1.10
C -0.41 -0.05 -0.05
C -0.63 -1.51 -0.09
C -0.70 0.72 -1.19
F 0.20 4.01 -0.04
H 0.68 2.47 1.97
C 0.00 2.69 -0.04
H 0.29 -3.41 -0.72
C -0.49 2.09 -1.19
C 0.09 0.59 1.08
H -1.08 0.24 -2.08
N -0.22 -2.29 1.09
H -1.54 -1.82 -0.59
H -0.71 2.70 -2.06
S 2.21 -2.06 -0.31
C 0.49 -2.49 -0.17
H 2.07 -0.78 0.07
H 0.30 -0.01 1.96

Rotational constants (GHz): 2.087, 0.517, 0.496

### Fc1ccc([C@@H]2N[C@H]2c2ccco2)cc1, C12H10FNO

25
Fc1ccc([C@@H]2N[C@H]2c2ccco2)cc1 C12H10FNO
C 0.80 -0.65 0.64
C 1.29 -1.96 0.18
H -0.63 4.32 1.37
H 3.05 -4.45 -1.01
C 2.48 -2.38 -0.32
H 1.56 0.12 0.65
H 3.35 -1.78 -0.46
C -0.89 3.52 0.70
C -1.53 3.81 -0.49
H -1.21 -0.97 -0.13
C -1.90 2.83 -1.39
H -2.41 3.10 -2.31
C -1.60 1.51 -1.08
C 1.05 -4.09 -0.25
F -1.82 5.10 -0.78
H -0.11 1.94 1.92
O 0.40 -2.99 0.23
N -0.16 -0.57 1.74
C 2.32 -3.78 -0.60
C -0.61 -0.24 0.38
H -1.88 0.72 -1.77
H 0.48 -5.00 -0.27
C -0.95 1.18 0.10
H -0.47 -1.51 1.97
C -0.60 2.20 0.99

Rotational constants (GHz): 2.131, 0.237, 0.232